Bond lengths and angles, computed (isolated molecules, atoms numbered as in the SMILES, hydrogens last):

**Cc1cc(Oc2c(/C=C\O)[nH]c(C)c2N)nnc1C#N**

bond	length (Å)
C1-C2	1.495
C2:C3	1.370
C3:C4	1.400
C4-O5	1.348
O5-C6	1.393
C6:C7	1.380
C7-C8	1.451
C8=C9	1.342
C9-O10	1.351
C7:N11	1.372
N11:C12	1.376
C12-C13	1.487
C12:C14	1.377
C14-N15	1.405
C4:N16	1.319
N16:N17	1.333
N17:C18	1.326
C18-C19	1.439
C19#N20	1.157
C18:C2	1.413
C14:C6	1.417

angle	value (degrees)
C1-C2-C3	123.4
C1-C2-C18	121.4
C3-C2-C18	115.2
C2-C3-C4	117.4
C3-C4-O5	116.3
C3-C4-N16	124.6
O5-C4-N16	119.1
C4-O5-C6	119.8
O5-C6-C7	122.8
O5-C6-C14	127.0
C7-C6-C14	110.1
C6-C7-C8	134.5
C6-C7-N11	104.9
C8-C7-N11	120.7

**Cc1cc(Oc2cncnc2CC(O)O)ccc1C(=O)O**

bond	length (Å)
C1-C2	1.505
C2:C3	1.398
C3:C4	1.386
C4-O5	1.377
O5-C6	1.374
C6:C7	1.386
C7:N8	1.332
N8:C9	1.330
C9:N10	1.331
N10:C11	1.341
C11-C12	1.500
C12-C13	1.525
C13-O14	1.416
C13-O15	1.390
C4:C16	1.390
C16:C17	1.379
C17:C18	1.401
C18-C19	1.484
C19=O20	1.207
C19-O21	1.349
C18:C2	1.405
C11:C6	1.391

angle	value (degrees)
C1-C2-C3	116.8
C1-C2-C18	125.0
C3-C2-C18	118.1
C2-C3-C4	121.0
C3-C4-O5	123.2
C3-C4-C16	121.1
O5-C4-C16	115.7
C4-O5-C6	118.4
O5-C6-C7	119.2
O5-C6-C11	122.2
C7-C6-C11	118.4
C6-C7-N8	122.2
C7-N8-C9	115.5
N8-C9-N10	126.8

**Cc1cc(P(C)C)c(P(C)C)c2ccccc12**

bond	length (Å)
C1-C2	1.501
C2:C3	1.370
C3:C4	1.419
C4-P5	1.849
P5-C6	1.842
P5-C7	1.843
C4:C8	1.393
C8-P9	1.840
P9-C10	1.841
P9-C11	1.838
C8:C12	1.437
C12:C13	1.420
C13:C14	1.372
C14:C15	1.407
C15:C16	1.371
C16:C17	1.417
C17:C2	1.424
C17:C12	1.424

angle	value (degrees)
C1-C2-C3	120.2
C1-C2-C17	120.9
C3-C2-C17	118.9
C2-C3-C4	122.8
C3-C4-P5	119.9
C3-C4-C8	119.6
P5-C4-C8	120.4
C4-P5-C6	101.8
C4-P5-C7	100.8
C6-P5-C7	97.0
C4-C8-P9	114.7
C4-C8-C12	119.0
P9-C8-C12	126.4
C8-P9-C10	104.3

**Cc1cc([P@](C)CC(C)C)cnn1**

bond	length (Å)
C1-C2	1.497
C2:C3	1.403
C3:C4	1.377
C4-P5	1.836
P5-C6	1.839
P5-C7	1.848
C7-C8	1.530
C8-C9	1.524
C8-C10	1.524
C4:C11	1.404
C11:N12	1.325
N12:N13	1.338
N13:C2	1.331

angle	value (degrees)
C1-C2-C3	121.4
C1-C2-N13	116.4
C3-C2-N13	122.2
C2-C3-C4	118.8
C3-C4-P5	120.3
C3-C4-C11	115.3
P5-C4-C11	124.4
C4-P5-C6	100.0
C4-P5-C7	99.2
C6-P5-C7	98.8
P5-C7-C8	114.3
C7-C8-C9	109.9
C7-C8-C10	111.6
C9-C8-C10	110.5

**Cc1cc(S(=O)(=O)[C@]23CC[C@H]2CS[C@H]3C)cc2nccnc12**

bond	length (Å)
C1-C2	1.498
C2:C3	1.373
C3:C4	1.415
C4-S5	1.769
S5=O6	1.435
S5=O7	1.436
S5-C8	1.784
C8-C9	1.554
C9-C10	1.543
C10-C11	1.545
C11-C12	1.521
C12-S13	1.812
S13-C14	1.822
C14-C15	1.518
C4:C16	1.369
C16:C17	1.414
C17:N18	1.362
N18:C19	1.310
C19:C20	1.417
C20:N21	1.310
N21:C22	1.362
C22:C2	1.426
C11-C8	1.564
C22:C17	1.415
C14-C8	1.532

angle	value (degrees)
C1-C2-C3	122.0
C1-C2-C22	119.9
C3-C2-C22	118.1
C2-C3-C4	121.0
C3-C4-S5	118.9
C3-C4-C16	121.9
S5-C4-C16	119.2
C4-S5-O6	107.8
C4-S5-O7	107.6
C4-S5-C8	104.5
O6-S5-O7	120.1
O6-S5-C8	107.3
O7-S5-C8	108.4
S5-C8-C9	110.0

**Cc1cc(S(=O)(=O)[C@]23CC[C@@H]2CS[C@H]3C)cc2nccnc12**

bond	length (Å)
C1-C2	1.498
C2:C3	1.371
C3:C4	1.415
C4-S5	1.771
S5=O6	1.437
S5=O7	1.436
S5-C8	1.822
C8-C9	1.573
C9-C10	1.561
C10-C11	1.549
C11-C12	1.507
C12-S13	1.853
S13-C14	1.874
C14-C15	1.518
C4:C16	1.368
C16:C17	1.413
C17:N18	1.362
N18:C19	1.310
C19:C20	1.417
C20:N21	1.311
N21:C22	1.362
C22:C2	1.425
C11-C8	1.520
C22:C17	1.415
C14-C8	1.524

angle	value (degrees)
C1-C2-C3	122.0
C1-C2-C22	119.8
C3-C2-C22	118.2
C2-C3-C4	120.9
C3-C4-S5	119.3
C3-C4-C16	121.9
S5-C4-C16	118.7
C4-S5-O6	106.3
C4-S5-O7	107.0
C4-S5-C8	109.8
O6-S5-O7	120.1
O6-S5-C8	103.9
O7-S5-C8	109.5
S5-C8-C9	103.2